Reaction enthalpies from bond strengths (calculated, gas phase, 298.15 K, bond dissociation enthalpies in kJ/mol, from a machine-learned potential, ±2 kJ/mol)

C=CC(N)C(=O)NCC(=O)O + hydrogen sulfide (S) -> C=CC(N)C(=O)NCS + formic acid (O=CO): ΔH 39.0 kJ/mol
  broken: C-C in C=CC(N)C(=O)NCC(=O)O 356.6, S-H in hydrogen sulfide (S) 380.5
  formed: C-S in C=CC(N)C(=O)NCS 286.5, C-H in formic acid (O=CO) 411.6

CCc1cccc2cc(O)[nH]c12 + hydrogen chloride (Cl) -> CCc1cc(Cl)cc2cc(O)[nH]c12 + hydrogen ([H][H]): ΔH 59.9 kJ/mol
  broken: C-H in CCc1cccc2cc(O)[nH]c12 471.9, Cl-H in hydrogen chloride (Cl) 431.1
  formed: C-Cl in CCc1cc(Cl)cc2cc(O)[nH]c12 407.7, H-H in hydrogen ([H][H]) 435.4